# Calculated bond dissociation enthalpy by substituent (gas phase, 298.15 K, ±0.6 kcal/mol)

substituent: molecule, product, bond dissociation enthalpy (kcal/mol)
- vinyl: C=CCS(=O)(=O)NCNC(C)=O, C=C[CH]S(=O)(=O)NCNC(C)=O + [H], 87.8
- dimethylamino: CC(=O)NCNS(=O)(=O)CN(C)C, CC(=O)NCNS(=O)(=O)[CH]N(C)C + [H], 91.7
- phenyl: CC(=O)NCNS(=O)(=O)Cc1ccccc1, CC(=O)NCNS(=O)(=O)[CH]c1ccccc1 + [H], 91.7
- amino: CC(=O)NCNS(=O)(=O)CN, CC(=O)NCNS(=O)(=O)[CH]N + [H], 93.8
- formyl: CC(=O)NCNS(=O)(=O)CC=O, CC(=O)NCNS(=O)(=O)[CH]C=O + [H], 95.8
- carbamoyl: CC(=O)NCNS(=O)(=O)CC(N)=O, CC(=O)NCNS(=O)(=O)[CH]C(N)=O + [H], 97.9
- acetoxy: CC(=O)NCNS(=O)(=O)COC(C)=O, CC(=O)NCNS(=O)(=O)[CH]OC(C)=O + [H], 98.6
- benzyl: CC(=O)NCNS(=O)(=O)CCc1ccccc1, CC(=O)NCNS(=O)(=O)[CH]Cc1ccccc1 + [H], 100.3
- ethyl: CCCS(=O)(=O)NCNC(C)=O, CC[CH]S(=O)(=O)NCNC(C)=O + [H], 100.5
- nitro: CC(=O)NCNS(=O)(=O)C[N+](=O)[O-], CC(=O)NCNS(=O)(=O)[CH][N+](=O)[O-] + [H], 100.5
- aminomethyl: CC(=O)NCNS(=O)(=O)CCN, CC(=O)NCNS(=O)(=O)[CH]CN + [H], 101.1
- H: CC(=O)NCNS(C)(=O)=O, [CH2]S(=O)(=O)NCNC(C)=O + [H], 104.3

- cyano: Cc1ccc(CC(=O)CC#N)cc1, Cc1ccc(CC(=O)[CH]C#N)cc1 + [H], 89.9
- carbamoyl: Cc1ccc(CC(=O)CC(N)=O)cc1, Cc1ccc(CC(=O)[CH]C(N)=O)cc1 + [H], 91.1
- cyclobutyl: Cc1ccc(CC(=O)CC2CCC2)cc1, Cc1ccc(CC(=O)[CH]C2CCC2)cc1 + [H], 91.4
- 2-hydroxyethyl: Cc1ccc(CC(=O)CCCO)cc1, Cc1ccc(CC(=O)[CH]CCO)cc1 + [H], 92.9
- methoxymethyl: COCCC(=O)Cc1ccc(C)cc1, COC[CH]C(=O)Cc1ccc(C)cc1 + [H], 93.6
- silyl: Cc1ccc(CC(=O)C[SiH3])cc1, Cc1ccc(CC(=O)[CH][SiH3])cc1 + [H], 94.9
- difluoromethyl: Cc1ccc(CC(=O)CC(F)F)cc1, Cc1ccc(CC(=O)[CH]C(F)F)cc1 + [H], 96.0
- H: CC(=O)Cc1ccc(C)cc1, [CH2]C(=O)Cc1ccc(C)cc1 + [H], 96.3

- methylthio: C#Cc1cccc(C(=O)NCSC)c1, C#Cc1cccc(C(=O)[N]CSC)c1 + [H], 105.6
- tert-butyl: C#Cc1cccc(C(=O)NCC(C)(C)C)c1, C#Cc1cccc(C(=O)[N]CC(C)(C)C)c1 + [H], 105.8
- H: C#Cc1cccc(C(=O)NC)c1, C#Cc1cccc(C(=O)[N]C)c1 + [H], 106.0
- hydroxymethyl: C#Cc1cccc(C(=O)NCCO)c1, C#Cc1cccc(C(=O)[N]CCO)c1 + [H], 106.0
- isopropyl: C#Cc1cccc(C(=O)NCC(C)C)c1, C#Cc1cccc(C(=O)[N]CC(C)C)c1 + [H], 106.4
- aminomethyl: C#Cc1cccc(C(=O)NCCN)c1, C#Cc1cccc(C(=O)[N]CCN)c1 + [H], 106.9
- cyano: C#Cc1cccc(C(=O)NCC#N)c1, C#Cc1cccc(C(=O)[N]CC#N)c1 + [H], 107.2
- trifluoromethyl: C#Cc1cccc(C(=O)NCC(F)(F)F)c1, C#Cc1cccc(C(=O)[N]CC(F)(F)F)c1 + [H], 107.5
- methoxy: C#Cc1cccc(C(=O)NCOC)c1, C#Cc1cccc(C(=O)[N]COC)c1 + [H], 107.5
- hydroxy: C#Cc1cccc(C(=O)NCO)c1, C#Cc1cccc(C(=O)[N]CO)c1 + [H], 107.6
- acetamido: C#Cc1cccc(C(=O)NCNC(C)=O)c1, C#Cc1cccc(C(=O)[N]CNC(C)=O)c1 + [H], 109.4
- nitro: C#Cc1cccc(C(=O)NC[N+](=O)[O-])c1, C#Cc1cccc(C(=O)[N]C[N+](=O)[O-])c1 + [H], 110.0